Computed conformers of CCN1CC[C@@H]2[C@H](NS(=O)(=O)c3ccncn3)CCCC[C@H]21 (gas phase, atoms numbered as in the SMILES, hydrogens last, machine-learned potential, ±0.1 kcal/mol)

conformer	shape	relative energy (kcal/mol)
1	C1-C2-N3-C4 -65°; C6-C7-N8-S9 126°; C7-N8-S9-O10 -176°; N8-S9-C12-C13 -131°	0.00
2	C1-C2-N3-C4 -65°; C6-C7-N8-S9 135°; C7-N8-S9-O10 -173°; N8-S9-C12-C13 -130°	0.01
3	C1-C2-N3-C4 -68°; C6-C7-N8-S9 150°; C7-N8-S9-O10 15°; N8-S9-C12-C13 -123°	0.73
4	C1-C2-N3-C4 -68°; C6-C7-N8-S9 147°; C7-N8-S9-O10 177°; N8-S9-C12-C13 129°	1.66